Calculated conformers of COC/C=C\CCC(=O)O (isolated molecules, atoms numbered as in the SMILES, hydrogens last, from a machine-learned potential, ±0.4 kJ/mol):

conformer	shape	ΔE (kJ/mol)
1	C1-O2-C3-C4 -176°; O2-C3-C4-C5 -131°; C4-C5-C6-C7 -109°; C5-C6-C7-C8 70°; C6-C7-C8-O9 24°	0.00
2	C1-O2-C3-C4 73°; O2-C3-C4-C5 -122°; C4-C5-C6-C7 -110°; C5-C6-C7-C8 71°; C6-C7-C8-O9 26°	0.27
3	C1-O2-C3-C4 70°; O2-C3-C4-C5 -121°; C4-C5-C6-C7 109°; C5-C6-C7-C8 67°; C6-C7-C8-O9 13°	2.93
4	C1-O2-C3-C4 73°; O2-C3-C4-C5 -118°; C4-C5-C6-C7 -110°; C5-C6-C7-C8 -176°; C6-C7-C8-O9 0°	3.40
5	C1-O2-C3-C4 -177°; O2-C3-C4-C5 -128°; C4-C5-C6-C7 118°; C5-C6-C7-C8 176°; C6-C7-C8-O9 -3°	3.92